# Calculated effects of one substituent (gas phase, 298.15 K, machine-learned potential, ±0.6 kcal/mol)

## Addition of hydrogen cyanide to the carbonyl group with C#N

substituent: molecule, product, reaction enthalpy (kcal/mol)
- phenoxy: O=C(COc1ccccc1)Cc1ccco1, N#CC(O)(COc1ccccc1)Cc1ccco1, -13.1
- methyl: CCC(=O)Cc1ccco1, CCC(O)(C#N)Cc1ccco1, -12.3
- H: 2-(2-oxopropyl)furan (CC(=O)Cc1ccco1), CC(O)(C#N)Cc1ccco1, -12.2
- hydroxy: O=C(CO)Cc1ccco1, N#CC(O)(CO)Cc1ccco1, -12.0
- trifluoromethyl: O=C(Cc1ccco1)CC(F)(F)F, N#CC(O)(Cc1ccco1)CC(F)(F)F, -10.9
- dimethylphosphino: CP(C)CC(=O)Cc1ccco1, CP(C)CC(O)(C#N)Cc1ccco1, -10.0

## Bond dissociation enthalpy

substituent: molecule, product, bond dissociation enthalpy (kcal/mol)
- H: CNC(=O)NCc1ccccc1, CNC([NH])=O + [CH2]c1ccccc1, 78.0
- methyl: CCNC(=O)NCc1ccccc1, CCNC([NH])=O + [CH2]c1ccccc1, 78.1
- ethyl: CCCNC(=O)NCc1ccccc1, CCCNC([NH])=O + [CH2]c1ccccc1, 78.1
- cyclopropyl: O=C(NCc1ccccc1)NCC1CC1, [NH]C(=O)NCC1CC1 + [CH2]c1ccccc1, 78.3
- isopropyl: CC(C)CNC(=O)NCc1ccccc1, CC(C)CNC([NH])=O + [CH2]c1ccccc1, 78.4
- aminomethyl: NCCNC(=O)NCc1ccccc1, [NH]C(=O)NCCN + [CH2]c1ccccc1, 78.5
- amino: NCNC(=O)NCc1ccccc1, [NH]C(=O)NCN + [CH2]c1ccccc1, 78.7
- vinyl: C=CCNC(=O)NCc1ccccc1, C=CCNC([NH])=O + [CH2]c1ccccc1, 78.7
- ethynyl: C#CCNC(=O)NCc1ccccc1, C#CCNC([NH])=O + [CH2]c1ccccc1, 78.8
- tert-butyl: CC(C)(C)CNC(=O)NCc1ccccc1, CC(C)(C)CNC([NH])=O + [CH2]c1ccccc1, 78.9
- mercapto: O=C(NCS)NCc1ccccc1, [NH]C(=O)NCS + [CH2]c1ccccc1, 78.9
- methoxycarbonyl: COC(=O)CNC(=O)NCc1ccccc1, COC(=O)CNC([NH])=O + [CH2]c1ccccc1, 79.2
- methylthio: CSCNC(=O)NCc1ccccc1, CSCNC([NH])=O + [CH2]c1ccccc1, 79.2
- acetyl: CC(=O)CNC(=O)NCc1ccccc1, CC(=O)CNC([NH])=O + [CH2]c1ccccc1, 79.2
- phenyl: O=C(NCc1ccccc1)NCc1ccccc1, [NH]C(=O)NCc1ccccc1 + [CH2]c1ccccc1, 79.2
- carbamoyl: NC(=O)CNC(=O)NCc1ccccc1, [NH]C(=O)NCC(N)=O + [CH2]c1ccccc1, 79.3
- dimethylamino: CN(C)CNC(=O)NCc1ccccc1, CN(C)CNC([NH])=O + [CH2]c1ccccc1, 79.3
- carboxy: O=C(O)CNC(=O)NCc1ccccc1, [NH]C(=O)NCC(=O)O + [CH2]c1ccccc1, 79.4
- formyl: O=CCNC(=O)NCc1ccccc1, [NH]C(=O)NCC=O + [CH2]c1ccccc1, 79.4
- hydroxymethyl: O=C(NCCO)NCc1ccccc1, [NH]C(=O)NCCO + [CH2]c1ccccc1, 79.4
- methoxy: COCNC(=O)NCc1ccccc1, COCNC([NH])=O + [CH2]c1ccccc1, 79.5
- trifluoromethyl: O=C(NCc1ccccc1)NCC(F)(F)F, [NH]C(=O)NCC(F)(F)F + [CH2]c1ccccc1, 79.7
- acetamido: CC(=O)NCNC(=O)NCc1ccccc1, CC(=O)NCNC([NH])=O + [CH2]c1ccccc1, 79.9
- chloro: O=C(NCCl)NCc1ccccc1, [NH]C(=O)NCCl + [CH2]c1ccccc1, 80.0
- fluoro: O=C(NCF)NCc1ccccc1, [NH]C(=O)NCF + [CH2]c1ccccc1, 80.0
- hydroxy: O=C(NCO)NCc1ccccc1, [NH]C(=O)NCO + [CH2]c1ccccc1, 80.0
- bromo: O=C(NCBr)NCc1ccccc1, [NH]C(=O)NCBr + [CH2]c1ccccc1, 80.2
- cyano: N#CCNC(=O)NCc1ccccc1, N#CCNC([NH])=O + [CH2]c1ccccc1, 80.2
- methylsulfonyl: CS(=O)(=O)CNC(=O)NCc1ccccc1, CS(=O)(=O)CNC([NH])=O + [CH2]c1ccccc1, 80.6
- acetoxy: CC(=O)OCNC(=O)NCc1ccccc1, CC(=O)OCNC([NH])=O + [CH2]c1ccccc1, 80.8
- nitro: O=C(NCc1ccccc1)NC[N+](=O)[O-], [NH]C(=O)NC[N+](=O)[O-] + [CH2]c1ccccc1, 81.5

- nitro: NCCS(=O)(=O)NC[N+](=O)[O-], NCC[S](=O)=O + [NH]C[N+](=O)[O-], 73.1
- mercapto: NCCS(=O)(=O)NCS, NCC[S](=O)=O + [NH]CS, 73.7
- ethyl: CCCNS(=O)(=O)CCN, CCC[NH] + NCC[S](=O)=O, 74.0
- formyl: NCCS(=O)(=O)NCC=O, NCC[S](=O)=O + [NH]CC=O, 74.1
- isopropyl: CC(C)CNS(=O)(=O)CCN, CC(C)C[NH] + NCC[S](=O)=O, 74.2
- methylthio: CSCNS(=O)(=O)CCN, CSC[NH] + NCC[S](=O)=O, 74.4
- carbamoyl: NCCS(=O)(=O)NCC(N)=O, NCC[S](=O)=O + [NH]CC(N)=O, 74.4
- vinyl: C=CCNS(=O)(=O)CCN, C=CC[NH] + NCC[S](=O)=O, 74.6
- fluoro: NCCS(=O)(=O)NCF, NCC[S](=O)=O + [NH]CF, 74.6
- methoxy: COCNS(=O)(=O)CCN, COC[NH] + NCC[S](=O)=O, 74.9
- dimethylamino: CN(C)CNS(=O)(=O)CCN, CN(C)C[NH] + NCC[S](=O)=O, 74.9
- cyclopropyl: NCCS(=O)(=O)NCC1CC1, NCC[S](=O)=O + [NH]CC1CC1, 74.9
- trifluoromethyl: NCCS(=O)(=O)NCC(F)(F)F, NCC[S](=O)=O + [NH]CC(F)(F)F, 75.0
- acetoxy: CC(=O)OCNS(=O)(=O)CCN, CC(=O)OC[NH] + NCC[S](=O)=O, 75.2
- H: CNS(=O)(=O)CCN, C[NH] + NCC[S](=O)=O, 75.3
- amino: NCCS(=O)(=O)NCN, NCC[S](=O)=O + [NH]CN, 75.4
- methyl: CCNS(=O)(=O)CCN, CC[NH] + NCC[S](=O)=O, 75.4
- aminomethyl: NCCNS(=O)(=O)CCN, [NH]CCN + NCC[S](=O)=O, 75.4
- tert-butyl: CC(C)(C)CNS(=O)(=O)CCN, CC(C)(C)C[NH] + NCC[S](=O)=O, 75.6
- phenyl: NCCS(=O)(=O)NCc1ccccc1, NCC[S](=O)=O + [NH]Cc1ccccc1, 75.7
- hydroxy: NCCS(=O)(=O)NCO, NCC[S](=O)=O + [NH]CO, 75.7
- methylsulfonyl: CS(=O)(=O)CNS(=O)(=O)CCN, CS(=O)(=O)C[NH] + NCC[S](=O)=O, 75.9
- hydroxymethyl: NCCS(=O)(=O)NCCO, NCC[S](=O)=O + [NH]CCO, 76.3
- benzyl: NCCS(=O)(=O)NCCc1ccccc1, NCC[S](=O)=O + [NH]CCc1ccccc1, 76.4
- ethynyl: C#CCNS(=O)(=O)CCN, C#CC[NH] + NCC[S](=O)=O, 77.0
- carboxy: NCCS(=O)(=O)NCC(=O)O, NCC[S](=O)=O + [NH]CC(=O)O, 77.1
- methoxycarbonyl: COC(=O)CNS(=O)(=O)CCN, COC(=O)C[NH] + NCC[S](=O)=O, 77.2
- acetyl: CC(=O)CNS(=O)(=O)CCN, CC(=O)C[NH] + NCC[S](=O)=O, 77.4
- acetamido: CC(=O)NCNS(=O)(=O)CCN, CC(=O)NC[NH] + NCC[S](=O)=O, 77.5
- chloro: NCCS(=O)(=O)NCCl, NCC[S](=O)=O + [NH]CCl, 77.7
- bromo: NCCS(=O)(=O)NCBr, NCC[S](=O)=O + [NH]CBr, 78.2
- cyano: N#CCNS(=O)(=O)CCN, N#CC[NH] + NCC[S](=O)=O, 78.3